## Geometry of COC(=O)c1cccc(F)c1, C8H7FO2, computed (isolated molecules, Å, at the energy minimum)

18
C8H7FO2
O 1.2297 0.3559 2.0205
H -0.4451 1.8601 3.3102
H -0.2567 -2.4645 -3.1711
H 1.7493 -1.5863 0.5392
O -0.4641 1.6087 1.2499
C 0.8490 -2.1655 -1.3340
C 0.1857 -0.2523 -0.0341
C -0.1166 -1.8600 -2.2876
C 0.3907 0.5779 1.1835
C 1.0037 -1.3660 -0.2097
H -1.0426 3.2174 2.3137
F -1.8470 -0.4483 -3.0034
H 1.4817 -3.0297 -1.4741
C -0.7876 0.0685 -0.9789
H -1.4286 0.9271 -0.8570
C -0.9138 -0.7473 -2.0863
H 0.7060 2.8648 2.4156
C -0.2938 2.4394 2.4036

Rotational constants (GHz): 2.262, 0.693, 0.532